Bond lengths and angles (calculated, isolated molecules, atoms numbered as in the SMILES, hydrogens last):

CCc1c[nH]c(N(C)C)n1

bond	length (Å)
C1-C2	1.526
C2-C3	1.490
C3:C4	1.360
C4:N5	1.390
N5:C6	1.361
C6-N7	1.383
N7-C8	1.454
N7-C9	1.450
C6:N10	1.312
N10:C3	1.387

angle	value (degrees)
C1-C2-C3	112.2
C2-C3-C4	129.1
C2-C3-N10	120.7
C4-C3-N10	110.2
C3-C4-N5	105.6
C4-N5-C6	106.7
N5-C6-N7	122.7
N5-C6-N10	111.9
N7-C6-N10	125.4
C6-N7-C8	113.6
C6-N7-C9	115.8
C8-N7-C9	113.9
C6-N10-C3	105.5

CCc1c[nH]c(O)n1

bond	length (Å)
C1-C2	1.526
C2-C3	1.489
C3:C4	1.361
C4:N5	1.391
N5:C6	1.348
C6-O7	1.342
C6:N8	1.300
N8:C3	1.393

angle	value (degrees)
C1-C2-C3	112.1
C2-C3-C4	129.2
C2-C3-N8	120.8
C4-C3-N8	110.1
C3-C4-N5	105.7
C4-N5-C6	106.0
N5-C6-O7	119.6
N5-C6-N8	113.6
O7-C6-N8	126.8
C6-N8-C3	104.6